Conformers, computed (isolated molecules, atoms numbered as in the SMILES, hydrogens last, machine-learned potential, ±0.1 kcal/mol)

**CC(=O)CNC(=O)OCS**

conformer: shape | ΔE (kcal/mol)
1: C1-C2-C4-N5 -179°; C2-C4-N5-C6 179°; C4-N5-C6-O7 0°; N5-C6-O8-C9 -177°; C6-O8-C9-S10 77° | 0.00
2: C1-C2-C4-N5 171°; C2-C4-N5-C6 -89°; C4-N5-C6-O7 -17°; N5-C6-O8-C9 176°; C6-O8-C9-S10 -78° | 1.01
3: C1-C2-C4-N5 179°; C2-C4-N5-C6 -176°; C4-N5-C6-O7 178°; N5-C6-O8-C9 177°; C6-O8-C9-S10 -77° | 1.43
4: C1-C2-C4-N5 -23°; C2-C4-N5-C6 89°; C4-N5-C6-O7 0°; N5-C6-O8-C9 175°; C6-O8-C9-S10 -76° | 1.79
5: C1-C2-C4-N5 29°; C2-C4-N5-C6 -94°; C4-N5-C6-O7 3°; N5-C6-O8-C9 177°; C6-O8-C9-S10 -76° | 1.97

19
CC(=O)CNC(=O)OCS conformer 1, 0.00 kcal/mol
C -1.083 -1.315 -3.279
C -0.428 -1.417 -1.931
O 0.040 -2.448 -1.504
C -0.376 -0.143 -1.117
N 0.296 -0.389 0.123
C 0.484 0.600 1.013
O 0.123 1.748 0.864
O 1.143 0.144 2.104
C 1.324 1.120 3.124
S -0.150 1.444 4.103
H -2.088 -0.907 -3.179
H -1.122 -2.295 -3.742
H -0.515 -0.631 -3.909
H -1.398 0.214 -0.958
H 0.130 0.631 -1.701
H 0.605 -1.328 0.313
H 2.061 0.697 3.797
H 1.686 2.046 2.689
H -0.732 2.228 3.190

19
CC(=O)CNC(=O)OCS conformer 2, 1.01 kcal/mol
C -0.693 0.797 -3.248
C 0.101 0.856 -1.973
O 1.300 0.705 -1.935
C -0.696 1.129 -0.705
N 0.079 0.976 0.494
C 0.140 -0.255 1.069
O -0.613 -1.175 0.840
O 1.146 -0.302 1.967
C 1.238 -1.532 2.680
S 0.030 -1.710 4.000
H -0.027 0.835 -4.103
H -1.253 -0.139 -3.267
H -1.417 1.610 -3.294
H -1.543 0.447 -0.656
H -1.096 2.143 -0.768
H 0.923 1.519 0.571
H 1.154 -2.363 1.988
H 2.216 -1.519 3.147
H -0.989 -2.021 3.193

19
CC(=O)CNC(=O)OCS conformer 3, 1.43 kcal/mol
C -2.285 1.275 2.341
C -1.875 0.105 1.493
O -2.404 -0.981 1.570
C -0.737 0.352 0.524
N -0.440 -0.860 -0.184
C 0.562 -1.010 -1.073
O 0.848 -2.038 -1.644
O 1.218 0.165 -1.256
C 2.336 0.070 -2.134
S 3.795 -0.666 -1.381
H -3.164 1.016 2.922
H -1.468 1.543 3.010
H -2.491 2.143 1.715
H 0.126 0.718 1.085
H -1.032 1.159 -0.152
H -0.995 -1.670 0.039
H 2.059 -0.488 -3.022
H 2.593 1.093 -2.384
H 3.354 -1.926 -1.471

19
CC(=O)CNC(=O)OCS conformer 4, 1.79 kcal/mol
C 1.628 1.579 0.144
C 2.258 0.619 -0.824
O 3.297 0.849 -1.399
C 1.526 -0.687 -1.124
N 0.595 -1.127 -0.116
C -0.699 -0.740 -0.135
O -1.197 -0.011 -0.965
O -1.370 -1.280 0.907
C -2.719 -0.831 1.024
S -2.880 0.831 1.693
H 1.635 1.155 1.149
H 2.184 2.511 0.136
H 0.585 1.750 -0.125
H 2.271 -1.457 -1.307
H 0.971 -0.528 -2.049
H 0.899 -1.695 0.652
H -3.211 -0.890 0.059
H -3.183 -1.504 1.735
H -2.591 1.455 0.545

**CC(C)CC(=O)C(=O)O**

1: C1-C2-C4-C5 167°; C2-C4-C5-O6 -9°; C4-C5-C7-O8 -2°; C5-C7-O9-H19 0°; hydrogen bond O9-H···O6 2.01 Å | 0.00
2: C1-C2-C4-C5 -172°; C2-C4-C5-O6 -102°; C4-C5-C7-O8 3°; C5-C7-O9-H19 0°; hydrogen bond O9-H···O6 2.00 Å | 0.11
3: C1-C2-C4-C5 -58°; C2-C4-C5-O6 -83°; C4-C5-C7-O8 3°; C5-C7-O9-H19 -1°; hydrogen bond O9-H···O6 1.99 Å | 1.13
4: C1-C2-C4-C5 -63°; C2-C4-C5-O6 0°; C4-C5-C7-O8 0°; C5-C7-O9-H19 0°; hydrogen bond O9-H···O6 2.00 Å | 1.31
5: C1-C2-C4-C5 70°; C2-C4-C5-O6 9°; C4-C5-C7-O8 -1°; C5-C7-O9-H19 180° | 2.83

19
CC(C)CC(=O)C(=O)O conformer 1, 0.00 kcal/mol
C -1.595 1.522 0.924
C -1.028 0.264 0.280
C -1.513 0.130 -1.158
C 0.493 0.295 0.343
C 1.153 -1.006 0.019
O 0.588 -2.068 -0.131
C 2.688 -0.996 -0.103
O 3.346 -0.001 0.012
O 3.192 -2.204 -0.345
H -1.285 1.612 1.965
H -1.254 2.412 0.393
H -2.684 1.514 0.896
H -1.372 -0.607 0.844
H -1.189 0.992 -1.746
H -1.129 -0.773 -1.630
H -2.601 0.092 -1.195
H 0.848 0.571 1.342
H 0.909 1.058 -0.319
H 2.434 -2.809 -0.392

19
CC(C)CC(=O)C(=O)O conformer 2, 0.11 kcal/mol
C -0.510 -0.285 -2.218
C -0.047 0.202 -0.852
C 1.395 0.689 -0.910
C -0.211 -0.935 0.174
C 0.047 -0.453 1.561
O 1.068 -0.632 2.192
C -1.065 0.373 2.237
O -2.123 0.597 1.719
O -0.722 0.800 3.449
H -0.408 0.504 -2.962
H 0.091 -1.135 -2.545
H -1.554 -0.596 -2.193
H -0.694 1.026 -0.543
H 1.491 1.509 -1.620
H 1.751 1.040 0.059
H 2.056 -0.117 -1.234
H -1.233 -1.311 0.123
H 0.491 -1.739 -0.045
H 0.176 0.464 3.609

19
CC(C)CC(=O)C(=O)O conformer 3, 1.13 kcal/mol
C -1.354 1.008 0.000
C -0.756 -0.002 0.972
C -1.319 -1.396 0.729
C 0.789 0.004 0.936
C 1.317 -0.286 -0.431
O 1.452 -1.397 -0.902
C 1.703 0.906 -1.330
O 1.652 2.047 -0.968
O 2.100 0.524 -2.541
H -0.930 2.001 0.137
H -1.178 0.710 -1.036
H -2.433 1.068 0.138
H -1.022 0.303 1.986
H -1.062 -1.759 -0.266
H -0.932 -2.113 1.453
H -2.405 -1.381 0.811
H 1.167 -0.769 1.605
H 1.155 0.978 1.252
H 2.055 -0.447 -2.546

19
CC(C)CC(=O)C(=O)O conformer 4, 1.31 kcal/mol
C 1.806 0.706 0.630
C 1.141 0.082 -0.592
C 1.316 -1.433 -0.614
C -0.323 0.494 -0.726
C -1.248 0.072 0.371
O -0.960 -0.568 1.360
C -2.722 0.501 0.217
O -3.126 1.137 -0.715
O -3.483 0.089 1.227
H 1.683 1.790 0.636
H 1.383 0.308 1.550
H 2.874 0.491 0.630
H 1.635 0.485 -1.480
H 0.890 -1.888 0.278
H 0.835 -1.873 -1.488
H 2.374 -1.691 -0.651
H -0.759 0.114 -1.655
H -0.424 1.581 -0.807
H -2.894 -0.396 1.829

**O=C(NC1CCCCC1)c1ccccn1**

1: O1-C2-N3-C4 3°; C2-N3-C4-C5 -154°; O1-C2-C10-C11 2°; N3 on C4 equatorial | 0.00
2: O1-C2-N3-C4 -2°; C2-N3-C4-C5 155°; O1-C2-C10-C11 -2° | 6.09
3: O1-C2-N3-C4 0°; C2-N3-C4-C5 -79°; O1-C2-C10-C11 -2° | 6.10
4: O1-C2-N3-C4 -2°; C2-N3-C4-C5 -82°; O1-C2-C10-C11 -2° | 6.80
5: O1-C2-N3-C4 3°; C2-N3-C4-C5 -159°; O1-C2-C10-C11 4° | 6.82

**CC(C)/C=C/N(C)Cc1cccs1**

1: C1-C2-C4-C5 -120°; C4-C5-N6-C7 6°; C5-N6-C8-C9 -80°; N6-C8-C9-C10 -113° | 0.00
2: C1-C2-C4-C5 -115°; C4-C5-N6-C7 7°; C5-N6-C8-C9 -79°; N6-C8-C9-C10 -115° | 0.00
3: C1-C2-C4-C5 2°; C4-C5-N6-C7 7°; C5-N6-C8-C9 -79°; N6-C8-C9-C10 -115° | 0.40
4: C1-C2-C4-C5 -115°; C4-C5-N6-C7 8°; C5-N6-C8-C9 -79°; N6-C8-C9-C10 33° | 0.81
5: C1-C2-C4-C5 127°; C4-C5-N6-C7 8°; C5-N6-C8-C9 -80°; N6-C8-C9-C10 34° | 1.25

**CC(C)(C)c1nnncc1CNc1nnsn1**

1: C1-C2-C5-N6 -109°; C9-C10-C11-N12 -89°; C10-C11-N12-C13 78°; C11-N12-C13-N14 -165° | 0.00
2: C1-C2-C5-N6 -10°; C9-C10-C11-N12 -26°; C10-C11-N12-C13 -80°; C11-N12-C13-N14 -169° | 0.01
3: C1-C2-C5-N6 109°; C9-C10-C11-N12 -25°; C10-C11-N12-C13 -67°; C11-N12-C13-N14 169° | 0.02
4: C1-C2-C5-N6 -81°; C9-C10-C11-N12 111°; C10-C11-N12-C13 171°; C11-N12-C13-N14 167° | 0.64
5: C1-C2-C5-N6 -109°; C9-C10-C11-N12 -81°; C10-C11-N12-C13 177°; C11-N12-C13-N14 165° | 0.75

**Nc1ccc(N)s1**

1: H8-N1-C2-C3 -123°; C4-C5-N6-H12 -124° | 0.00
2: H8-N1-C2-C3 1°; C4-C5-N6-H12 -128° | 0.42

13
Nc1ccc(N)s1 conformer 1, 0.00 kcal/mol
N -0.297 -2.047 1.697
C -0.192 -1.007 0.760
C 0.053 -1.064 -0.577
C 0.240 0.228 -1.166
C 0.109 1.243 -0.269
N 0.091 2.630 -0.482
S -0.221 0.635 1.324
H -1.178 -2.043 2.190
H -0.166 -2.946 1.258
H 0.112 -1.993 -1.125
H 0.448 0.392 -2.213
H 0.788 3.120 0.060
H 0.213 2.851 -1.459

13
Nc1ccc(N)s1 conformer 2, 0.42 kcal/mol
N 1.347 1.973 1.211
C 0.671 0.897 0.610
C 0.998 -0.421 0.562
C 0.006 -1.218 -0.097
C -1.053 -0.487 -0.535
N -2.234 -0.909 -1.167
S -0.889 1.184 -0.095
H 2.205 1.665 1.642
H 1.553 2.714 0.557
H 1.925 -0.812 0.955
H 0.094 -2.283 -0.255
H -2.418 -0.406 -2.023
H -2.205 -1.898 -1.365